Conformers, computed (gas phase, atoms numbered as in the SMILES, hydrogens last, from a machine-learned potential, ±0.4 kJ/mol)

OB(O)/C=C/C=N/C(F)(F)F:

conformer: shape | ΔE (kJ/mol)
1: H12-O1-B2-O3 0°; O1-B2-O3-H13 180°; O1-B2-C4-C5 1°; C4-C5-C6-N7 179°; C6-N7-C8-F9 120° | 0.0
2: H12-O1-B2-O3 -180°; O1-B2-O3-H13 0°; O1-B2-C4-C5 1°; C4-C5-C6-N7 180°; C6-N7-C8-F9 120° | 0.3
3: H12-O1-B2-O3 0°; O1-B2-O3-H13 0°; O1-B2-C4-C5 1°; C4-C5-C6-N7 -180°; C6-N7-C8-F9 121° | 7.6

OB(O)/C=C/C=N\C(F)(F)F:

1: H12-O1-B2-O3 0°; O1-B2-O3-H13 -180°; O1-B2-C4-C5 0°; C4-C5-C6-N7 -180°; C6-N7-C8-F9 -180° | 0.0
2: H12-O1-B2-O3 -180°; O1-B2-O3-H13 0°; O1-B2-C4-C5 0°; C4-C5-C6-N7 180°; C6-N7-C8-F9 -179° | 0.1
3: H12-O1-B2-O3 0°; O1-B2-O3-H13 0°; O1-B2-C4-C5 0°; C4-C5-C6-N7 -180°; C6-N7-C8-F9 -180° | 7.2